# Enthalpies of isomers (computed, isolated molecules, 298.15 K)

## C7H10O4 (±0.009 eV)

{"isomer": "CCOC(=O)/C=C\\C(=O)OC", "enthalpy_above_the_lowest_of_these_ev": 0.199}
{"isomer": "CCOC(=O)/C=C/C(=O)OC", "enthalpy_above_the_lowest_of_these_ev": 0.000}

## C7H13N3OSi (±0.02 eV)

{"isomer": "COc1ncnc([Si](C)(C)C)n1", "enthalpy_above_the_lowest_of_these_ev": 0.000}
{"isomer": "C[Si](C)(C)OCc1cnnnc1", "enthalpy_above_the_lowest_of_these_ev": 0.925}
{"isomer": "C[Si](C)(C)[C@H]1COc2nn[nH]c21", "enthalpy_above_the_lowest_of_these_ev": 1.822}

## C10H19ClN4O2SSi (±0.04 eV)

{"isomer": "C[C@H](Cl)O[C@H]1[C@@H](CNc2nnns2)O[C@H]1[Si](C)(C)C", "enthalpy_above_the_lowest_of_these_ev": 0.000}
{"isomer": "CC[Si@](C)(/C=C(\\C[C@@H](O)Cl)c1nnns1)CNOC", "enthalpy_above_the_lowest_of_these_ev": 1.397}